## Isomers, calculated (gas phase, 298.15 K, ±0.9 kJ/mol)

### C6H10O4

| isomer | relative enthalpy (kJ/mol) |
| --- | --- |
| O=C(CCO)[C@H](O)[C@@H]1CO1 | 3.1 |
| O=C(CCO)[C@H](O)[C@H]1CO1 | 0.0 |

### C10H18N2O4S2

| isomer | relative enthalpy (kJ/mol) |
| --- | --- |
| CO[C@H]1S[C@H]2CC[C@@H](C=O)NC[C@@H]2[C@H]1S(N)(=O)=O | 0.0 |
| CO[C@H]1S[C@H]2CC[C@@H](C=O)NC[C@H]2[C@H]1S(N)(=O)=O | 16.9 |
| CO[C@H]1S[C@H]2CC[C@@H](C=O)NC[C@H]2[C@@H]1S(N)(=O)=O | 10.1 |
| CO[C@H]1S[C@@H]2CC[C@H](C=O)NC[C@H]2[C@H]1S(N)(=O)=O | 24.8 |

### C4H10NP

| isomer | relative enthalpy (kJ/mol) |
| --- | --- |
| CP(C)CC=N | 1.8 |
| CP(C)[C@H]1CN1 | 77.3 |
| CC(=N)P(C)C | 1.4 |
| CP(C)N1CC1 | 62.2 |
| CP(C)/C=C\N | 0.0 |

### C11H16O3

| isomer | relative enthalpy (kJ/mol) |
| --- | --- |
| CC(=O)CCOC(=O)/C=C/C1CCC1 | 0.0 |
| CC(=O)CCOC(=O)/C=C\C1CCC1 | 9.0 |

### C8H16ClN

| isomer | relative enthalpy (kJ/mol) |
| --- | --- |
| CN(C)[C@H]1CCCC[C@@H]1Cl | 0.0 |
| CN(C)[C@H]1CCCC[C@H]1Cl | 0.2 |

### C8H14F2O

| isomer | relative enthalpy (kJ/mol) |
| --- | --- |
| CO[C@@H]1CC[C@@H](C(F)F)CC1 | 1.0 |
| CO[C@@H]1CC[C@H](C(F)F)CC1 | 0.0 |